Bond lengths and angles (calculated, isolated molecules, atoms numbered as in the SMILES, hydrogens last)

C=C(CO/C=C/[S@](C)=O)S(C)(=O)=O

bond	length (Å)
C1=C2	1.331
C2-C3	1.493
C3-O4	1.428
O4-C5	1.346
C5=C6	1.337
C6-S7	1.763
S7-C8	1.796
S7=O9	1.480
C2-S10	1.776
S10-C11	1.763
S10=O12	1.435
S10=O13	1.433

angle	value (degrees)
C1-C2-C3	124.5
C1-C2-S10	118.2
C3-C2-S10	117.0
C2-C3-O4	108.4
C3-O4-C5	115.6
O4-C5-C6	127.7
C5-C6-S7	117.0
C6-S7-C8	96.3
C6-S7-O9	108.0
C8-S7-O9	105.9
C2-S10-C11	104.6
C2-S10-O12	106.5
C2-S10-O13	108.1
C11-S10-O12	108.3

C=C[C@H](NC(C)=O)OC/C=C/C(C)(C)C

bond	length (Å)
C1=C2	1.330
C2-C3	1.499
C3-N4	1.447
N4-C5	1.365
C5-C6	1.509
C5=O7	1.217
C3-O8	1.406
O8-C9	1.418
C9-C10	1.501
C10=C11	1.332
C11-C12	1.506
C12-C13	1.523
C12-C14	1.532
C12-C15	1.531

angle	value (degrees)
C1-C2-C3	124.5
C2-C3-N4	109.7
C2-C3-O8	109.1
N4-C3-O8	111.7
C3-N4-C5	123.3
N4-C5-C6	114.7
N4-C5-O7	122.8
C6-C5-O7	122.5
C3-O8-C9	112.9
O8-C9-C10	113.4
C9-C10-C11	124.3
C10-C11-C12	127.0
C11-C12-C13	112.7
C11-C12-C14	108.0

C=C[C@H](NC(C)=O)OC/C=C\C(C)(C)C

bond	length (Å)
C1=C2	1.330
C2-C3	1.499
C3-N4	1.449
N4-C5	1.364
C5-C6	1.509
C5=O7	1.218
C3-O8	1.402
O8-C9	1.426
C9-C10	1.491
C10=C11	1.336
C11-C12	1.519
C12-C13	1.530
C12-C14	1.533
C12-C15	1.532

angle	value (degrees)
C1-C2-C3	124.4
C2-C3-N4	109.3
C2-C3-O8	109.3
N4-C3-O8	111.7
C3-N4-C5	123.4
N4-C5-C6	115.3
N4-C5-O7	122.7
C6-C5-O7	122.0
C3-O8-C9	112.4
O8-C9-C10	107.6
C9-C10-C11	127.5
C10-C11-C12	129.1
C11-C12-C13	107.8
C11-C12-C14	110.6

CN(C)c1ccc2cc(CN)oc2c1

bond	length (Å)
C1-N2	1.450
N2-C3	1.447
N2-C4	1.394
C4:C5	1.417
C5:C6	1.384
C6:C7	1.395
C7:C8	1.441
C8:C9	1.353
C9-C10	1.487
C10-N11	1.462
C9:O12	1.380
O12:C13	1.364
C13:C14	1.383
C14:C4	1.402
C13:C7	1.393

angle	value (degrees)
C1-N2-C3	115.0
C1-N2-C4	117.3
C3-N2-C4	117.0
N2-C4-C5	120.2
N2-C4-C14	120.8
C5-C4-C14	118.9
C4-C5-C6	122.2
C5-C6-C7	119.3
C6-C7-C8	136.8
C6-C7-C13	117.7
C8-C7-C13	105.5
C7-C8-C9	106.4
C8-C9-C10	133.1
C8-C9-O12	111.4

CSCC(=O)/C=C(/O)S

bond	length (Å)
C1-S2	1.801
S2-C3	1.809
C3-C4	1.508
C4=O5	1.238
C4-C6	1.442
C6=C7	1.357
C7-O8	1.347
C7-S9	1.734

angle	value (degrees)
C1-S2-C3	99.5
S2-C3-C4	110.0
C3-C4-O5	118.3
C3-C4-C6	116.5
O5-C4-C6	125.2
C4-C6-C7	124.7
C6-C7-O8	118.0
C6-C7-S9	126.1
O8-C7-S9	115.9

O=[N+]([O-])[C@H](Cc1cncs1)S(=O)(=O)c1ccnc(CO)c1

bond	length (Å)
O1=N2	1.219
N2-O3	1.218
N2-C4	1.499
C4-C5	1.522
C5-C6	1.495
C6:C7	1.364
C7:N8	1.372
N8:C9	1.301
C9:S10	1.723
C4-S11	1.834
S11=O12	1.428
S11=O13	1.428
S11-C14	1.768
C14:C15	1.390
C15:C16	1.387
C16:N17	1.336
N17:C18	1.334
C18-C19	1.508
C19-O20	1.408
C18:C21	1.395
S10:C6	1.722
C21:C14	1.383

angle	value (degrees)
O1-N2-O3	126.6
O1-N2-C4	116.6
O3-N2-C4	116.8
N2-C4-C5	110.2
N2-C4-S11	106.2
C5-C4-S11	113.7
C4-C5-C6	112.3
C5-C6-C7	127.3
C5-C6-S10	123.7
C7-C6-S10	108.9
C6-C7-N8	116.3
C7-N8-C9	110.2
N8-C9-S10	115.1
C9-S10-C6	89.5